**Bonds broken and formed, calculated (isolated molecules, 298.15 K, bond dissociation enthalpies in kJ/mol, from a machine-learned potential, ±3 kJ/mol)**

CC(C)(C)CC(=O)c1cccc(Cl)c1 + methane (C) → neopentane (CC(C)(C)C) + CC(=O)c1cccc(Cl)c1
Broken: C-C in CC(C)(C)CC(=O)c1cccc(Cl)c1 337, C-H in methane (C) 438
Formed: C-C in neopentane (CC(C)(C)C) 366, C-H in CC(=O)c1cccc(Cl)c1 404
ΔH = 775 - 770 = 5 kJ/mol

CC(C)(C)CC(=O)c1cccc(S(C)(=O)=O)c1 + chlorine (ClCl) → CC(C)(C)CC(=O)c1cccc(S(C)(=O)=O)c1Cl + hydrogen chloride (Cl)
Broken: C-H in CC(C)(C)CC(=O)c1cccc(S(C)(=O)=O)c1 471, Cl-Cl in chlorine (ClCl) 242
Formed: C-Cl in CC(C)(C)CC(=O)c1cccc(S(C)(=O)=O)c1Cl 372, H-Cl in hydrogen chloride (Cl) 431
ΔH = 713 - 803 = -90 kJ/mol

CC(C)(C)CC(=O)c1cccc([N+](=O)[O-])c1 + ammonia (N) → NC(=O)c1cccc([N+](=O)[O-])c1 + neopentane (CC(C)(C)C)
Broken: C-C in CC(C)(C)CC(=O)c1cccc([N+](=O)[O-])c1 356, N-H in ammonia (N) 449
Formed: C-N in NC(=O)c1cccc([N+](=O)[O-])c1 416, C-H in neopentane (CC(C)(C)C) 429
ΔH = 805 - 845 = -40 kJ/mol

CC(C)(C)c1cccc(C(=O)CBr)c1 + water (O) → CC(C)(C)c1cccc(C(=O)O)c1 + bromomethane (CBr)
Broken: C-C in CC(C)(C)c1cccc(C(=O)CBr)c1 341, O-H in water (O) 496
Formed: C-O in CC(C)(C)c1cccc(C(=O)O)c1 458, C-H in bromomethane (CBr) 421
ΔH = 837 - 879 = -42 kJ/mol

CC(C)(C)c1cccc(C(=O)CC(N)=O)c1 + hydrogen bromide (Br) → NC(=O)CC(=O)c1cccc(Br)c1 + isobutane (CC(C)C)
Broken: C-C in CC(C)(C)c1cccc(C(=O)CC(N)=O)c1 416, Br-H in hydrogen bromide (Br) 365
Formed: C-Br in NC(=O)CC(=O)c1cccc(Br)c1 341, C-H in isobutane (CC(C)C) 405
ΔH = 781 - 746 = 35 kJ/mol

CC(C)(C)c1cccc(C(=O)CC2CC2)c1 + hydrogen chloride (Cl) → chlorocyclopropane (ClC1CC1) + CC(=O)c1cccc(C(C)(C)C)c1
Broken: C-C in CC(C)(C)c1cccc(C(=O)CC2CC2)c1 389, Cl-H in hydrogen chloride (Cl) 431
Formed: C-Cl in chlorocyclopropane (ClC1CC1) 384, C-H in CC(=O)c1cccc(C(C)(C)C)c1 405
ΔH = 820 - 789 = 31 kJ/mol

CC(C)(C)c1cccc(C(=O)CCN)c1 + chlorine (ClCl) → NCCl + CC(C)(C)c1cccc(C(=O)CCl)c1
Broken: C-C in CC(C)(C)c1cccc(C(=O)CCN)c1 329, Cl-Cl in chlorine (ClCl) 242
Formed: C-Cl in NCCl 343, C-Cl in CC(C)(C)c1cccc(C(=O)CCl)c1 318
ΔH = 571 - 661 = -90 kJ/mol